Geometry and vibrations of COC/N=C/c1ccco1, C7H9NO2, computed (gas phase, Å, at the energy minimum)

19
COC/N=C/c1ccco1 C7H9NO2
C 0.316 -0.173 0.121
H -1.752 -3.436 -0.611
H 0.042 -1.809 2.574
O 1.310 1.025 -1.686
H 0.560 2.669 1.038
C 1.476 3.133 -0.972
H 1.698 4.185 -0.956
N -0.193 -0.228 1.286
C -0.637 -1.516 1.774
H -1.944 -1.674 -0.521
H 2.134 2.406 -2.981
H 0.420 -1.048 -0.521
O -0.654 -2.572 0.850
H -1.634 -1.371 2.200
C 1.710 2.280 -2.002
C -1.831 -2.589 0.064
C 0.885 2.352 0.064
C 0.806 1.080 -0.418
H -2.714 -2.714 0.696

Harmonic vibrations (cm^-1): 53, 83, 117, 141, 163, 215, 261, 351, 417, 447, 602, 609, 664, 757, 815, 837, 892, 900, 942, 974, 986, 1011, 1033, 1090, 1111, 1157, 1181, 1188, 1230, 1242, 1268, 1333, 1366, 1405, 1434, 1477, 1498, 1502, 1519, 1525, 1627, 1701, 3011, 3022, 3072, 3089, 3095, 3145, 3263, 3277, 3292
Zero-point energy: 403 kJ/mol
Entropy at 298.15 K (vibrations below 60 cm^-1 counted as 60): 405.7 J/(mol K)
Rotational constants (GHz): 4.036, 0.616, 0.559